**Tautomeric equilibria (calculated, gas phase, 298.15 K, ±1.4 to 3 kJ/mol)**

tautomer A: tautomer B | ΔH (A to B) (kJ/mol) | ΔG (A to B) (kJ/mol) | B at equilibrium (%)
CC(O)=Nc1cccc(C(=O)OCN)c1: CC(=O)Nc1cccc(C(=O)OCN)c1 | -42 | -44 | >99
C=C(O)Nc1cccc(C(=O)OCN)c1: CC(=O)Nc1cccc(C(=O)OCN)c1 | -106 | -108 | >99
CC(C)(C)c1cccc(C(=O)OC=C(N)O)c1: CC(C)(C)c1cccc(C(=O)OCC(N)=O)c1 | -102 | -99 | >99
CC(C)(C)c1cccc(C(=O)OCC(=N)O)c1: CC(C)(C)c1cccc(C(=O)OCC(N)=O)c1 | -48 | -47 | >99
C#CCC(C)N=O: C#CCC(C)=NO | -72 | -70 | >99